# Electron affinities of radicals, computed (gas phase, 298.15 K, ±0.5 kcal/mol)

radical: anion | electron affinity (kcal/mol)
N#Cc1ccc(CCC[NH])cc1: N#Cc1ccc(CCC[NH-])cc1 | 30.9
[CH2]S(=O)(=O)OCC(=O)NCCN: [CH2-]S(=O)(=O)OCC(=O)NCCN | 66.9
CS(=O)(=O)O[CH]C(=O)NCCN: CS(=O)(=O)O[CH-]C(=O)NCCN | 50.2
CS(=O)(=O)OCC(=O)[N]CCN: CS(=O)(=O)OCC(=O)[N-]CCN | 79.5